Calculated deprotonation enthalpies of CC(=O)C1CCCCN1 (isolated molecules, 298.15 K, ±2 kJ/mol)

ion formed	atom	deprotonation enthalpy (kJ/mol)
[CH2-]C(=O)C1CCCCN1	C	1523.1
CC(=O)[C-]1CCCCN1	C	1525.1
CC(=O)C1CCCC[N-]1	N	1586.4